Geometry (computed, gas phase, Å, at the energy minimum)

C=Cc1cc2cccc(Br)c2[nH]1, C10H8BrN

Rotational constants (GHz): 0.947, 0.530, 0.340

20
C=Cc1cc2cccc(Br)c2[nH]1
C -1.546 3.272 -1.040
C -0.998 2.755 0.066
C -0.465 1.416 0.198
C 0.108 0.833 1.304
C 0.484 -0.499 0.945
C 1.097 -1.564 1.617
C 1.321 -2.746 0.934
C 0.946 -2.899 -0.413
C 0.338 -1.856 -1.082
Br -0.187 -2.006 -2.888
C 0.108 -0.662 -0.408
N -0.464 0.502 -0.836
H -1.640 2.709 -1.959
H -1.919 4.285 -1.051
H -0.928 3.361 0.960
H 0.239 1.312 2.259
H 1.393 -1.464 2.652
H 1.794 -3.576 1.437
H 1.132 -3.829 -0.929
H -0.811 0.656 -1.765

COC(=O)n1nnc(C(F)F)n1, C4H4F2N4O2

Rotational constants (GHz): 3.148, 0.429, 0.405

16
COC(=O)n1nnc(C(F)F)n1
C 0.814 -0.158 3.467
O 0.274 0.306 2.215
C 0.554 -0.479 1.197
O 1.183 -1.489 1.184
N -0.034 0.066 0.008
N -0.763 1.191 -0.035
N -1.116 1.340 -1.270
C -0.582 0.285 -1.945
C -0.736 0.050 -3.410
F -2.047 -0.040 -3.726
F -0.222 1.092 -4.101
N 0.100 -0.529 -1.173
H 0.493 0.572 4.198
H 0.417 -1.142 3.697
H 1.897 -0.203 3.408
H -0.232 -0.864 -3.716